Reaction energies (calculated, isolated molecules, 298.15 K, ±0.6 to 1.2 kcal/mol):

reaction: ΔH (kcal/mol); ΔG (kcal/mol)
- C#CCC(=O)c1cccc(C)c1 + C = C#CCC + Cc1cccc(C=O)c1: 6.3; 4.0
- C#CCC(=O)c1cccc(C)c1 + [H][H] = C#CCC(O)c1cccc(C)c1: -14.9; -6.2
- C#CCC(=O)c1cccc(C)c1 + CO = C#CCC(O)(OC)c1cccc(C)c1: -9.8; 3.4
- C#CCC(=O)c1cccc(C)c1 + O = C#CCC(O)(O)c1cccc(C)c1: -5.4; 6.3
- C#CCC(=O)c1cccc(C)c1 + [H][H] = C=CCC(=O)c1cccc(C)c1: -41.3; -32.6
- C#CCC(=O)c1cccc(C)c1 + NO = C#CCC(=NO)c1cccc(C)c1 + O: -9.9; -8.3
- C#CCC(=O)c1cccc(C)c1 + CN = C#CCC(=NC)c1cccc(C)c1 + O: -0.3; 1.0
- C#CCC(=O)c1cccc(C)c1 + O[N+](=O)[O-] = C#CCC(=O)c1cccc(C)c1[N+](=O)[O-] + O: -24.1; -21.5
- O=[N+]([O-])c1cc(S)n[nH]1 + ClCl = O=[N+]([O-])c1[nH]nc(S)c1Cl + Cl: -23.2; -22.8
- O=[N+]([O-])c1cc(S)n[nH]1 + O[N+](=O)[O-] = O=[N+]([O-])c1[nH]nc(S)c1[N+](=O)[O-] + O: -17.6; -15.8
- O=[N+]([O-])c1cc(S)n[nH]1 + 3 [H][H] = Nc1cc(S)n[nH]1 + 2 O: -112.4; -109.6
- FC(F)(F)CC=NCc1ccccc1 + [H][H] = FC(F)(F)CCNCc1ccccc1: -22.3; -13.0
- FC(F)(F)CC=NCc1ccccc1 + O[N+](=O)[O-] = O=[N+]([O-])c1cccc(CN=CCC(F)(F)F)c1 + O: -30.6; -28.8
- FC(F)(F)CC=NCc1ccccc1 + O[N+](=O)[O-] = O=[N+]([O-])c1ccc(CN=CCC(F)(F)F)cc1 + O: -30.6; -29.0
- FC(F)(F)CC=NCc1ccccc1 + C = CC(F)(F)F + CC=NCc1ccccc1: -0.5; -2.4
- FC(F)(F)CC=NCc1ccccc1 + ClCl = FC(F)(F)CC=NCc1ccccc1Cl + Cl: -29.9; -28.9
- FC(F)(F)CC=NCc1ccccc1 + C = CN=CCC(F)(F)F + Cc1ccccc1: 3.0; -0.5
- FC(F)(F)CC=NCc1ccccc1 + ClCl = FC(F)(F)CC=NC(Cl)c1ccccc1 + Cl: -29.5; -28.7
- FC(F)(F)CC=NCc1ccccc1 + ClCl = FC(F)(F)C(Cl)C=NCc1ccccc1 + Cl: -23.8; -22.9
- CC(=O)OC1CCC(C(C)C)CC1 + ClCl = CC(C)C1CCC(OC(=O)CCl)CC1 + Cl: -23.3; -22.2
- CC(=O)OC1CCC(C(C)C)CC1 + O = CC(=O)O + CC(C)C1CCC(O)CC1: 4.4; 2.8
- CC(=O)OC1CCC(C(C)C)CC1 + ClCl = CC(=O)OC1CCC(C(C)CCl)CC1 + Cl: -27.1; -25.7
- CC(=O)OC1CCC(C(C)C)CC1 + C = CC(=O)OC1CCC(C)CC1 + CCC: 2.4; 0.5
- COc1c[nH]c(S(=O)(=O)NC2CC3CCCCOC3N2)c1 + O[N+](=O)[O-] = COc1cc(S(=O)(=O)NC2CC3CCCCOC3N2)[nH]c1[N+](=O)[O-] + O: -26.6; -24.2
- COc1c[nH]c(S(=O)(=O)NC2CC3CCCCOC3N2)c1 + ClCl = COc1cc(S(=O)(=O)NC2CC3CCCCOC3N2)[nH]c1Cl + Cl: -22.6; -22.1
- COc1c[nH]c(S(=O)(=O)NC2CC3CCCCOC3N2)c1 + ClCl = COc1c[nH]c(S(=O)(=O)NC2CC3CCCCOC3(Cl)N2)c1 + Cl: -33.0; -32.1
- COc1c[nH]c(S(=O)(=O)NC2CC3CCCCOC3N2)c1 + O[N+](=O)[O-] = COc1c[nH]c(S(=O)(=O)NC2CC3CCCCOC3N2)c1[N+](=O)[O-] + O: -27.2; -24.8
- COc1c[nH]c(S(=O)(=O)NC2CC3CCCCOC3N2)c1 + ClCl = COc1c[nH]c(S(=O)(=O)NC2CC3CCCCOC3N2)c1Cl + Cl: -25.9; -24.8
- COc1c[nH]c(S(=O)(=O)NC2CC3CCCCOC3N2)c1 + ClCl = COc1c[nH]c(S(=O)(=O)NC2(Cl)CC3CCCCOC3N2)c1 + Cl: -30.1; -29.3
- NC(=O)c1cncc2cncnc12 + ClCl = NC(=O)c1cnc(Cl)c2cncnc12 + Cl: -30.2; -29.7
- NC(=O)c1cncc2cncnc12 + O = N + O=C(O)c1cncc2cncnc12: 3.1; 3.4
- NC(=O)c1cncc2cncnc12 + O[N+](=O)[O-] = NC(=O)c1c([N+](=O)[O-])ncc2cncnc12 + O: -20.0; -18.5
- NC(=O)c1cncc2cncnc12 + C = Cc1cncc2cncnc12 + NC=O: 8.5; 5.5
- NC(=O)c1cncc2cncnc12 + O[N+](=O)[O-] = NC(=O)c1cncc2c([N+](=O)[O-])ncnc12 + O: -22.2; -21.1
- NC(=O)c1cncc2cncnc12 + ClCl = NC(=O)c1cncc2cnc(Cl)nc12 + Cl: -29.6; -29.1
- Cc1ccc(CC(C)OC(=O)CP(C)C)cc1 + ClCl = Cc1ccc(CC(C)OC(=O)CP(C)C)cc1Cl + Cl: -31.5; -30.0
- Cc1ccc(CC(C)OC(=O)CP(C)C)cc1 + O = CP(C)CC(=O)O + Cc1ccc(CC(C)O)cc1: 5.1; 2.5
- Cc1ccc(CC(C)OC(=O)CP(C)C)cc1 + O[N+](=O)[O-] = Cc1ccc(CC(C)OC(=O)CP(C)C)cc1[N+](=O)[O-] + O: -29.2; -26.8
- Cc1ccc(CC(C)OC(=O)CP(C)C)cc1 + ClCl = Cc1ccc(CC(C)OC(=O)CP(C)C)c(Cl)c1 + Cl: -29.9; -29.2
- Cc1ccc(CC(C)OC(=O)CP(C)C)cc1 + ClCl = CC(Cc1ccc(CCl)cc1)OC(=O)CP(C)C + Cl: -26.6; -25.6
- Cc1ccc(CC(C)OC(=O)CP(C)C)cc1 + C = CCP(C)C + Cc1ccc(CC(C)OC=O)cc1: 11.8; 8.2
- Cc1ccc(CC(C)OC(=O)CP(C)C)cc1 + ClCl = Cc1ccc(CC(C)OC(=O)C(Cl)P(C)C)cc1 + Cl: -24.0; -23.5
- Cc1ccc(CC(C)OC(=O)CP(C)C)cc1 + C = CCOC(=O)CP(C)C + CCc1ccc(C)cc1: 7.6; 3.6
- NC(=O)CNC(=O)CC(N)=O + C = CCNC(=O)CC(N)=O + NC=O: 9.1; 6.2
- NC(=O)CNC(=O)CC(N)=O + O = N + NC(=O)CC(=O)NCC(=O)O: 2.3; 2.0
- NC(=O)CNC(=O)CC(N)=O + C = CCC(=O)NCC(N)=O + NC=O: 10.0; 7.3
- NC(=O)CNC(=O)CC(N)=O + ClCl = NC(=O)CNC(=O)C(Cl)C(N)=O + Cl: -24.1; -23.0
- NC(=O)CNC(=O)CC(N)=O + ClCl = NC(=O)CC(=O)NC(Cl)C(N)=O + Cl: -27.8; -27.4
- NC(=O)CNC(=O)CC(N)=O + O = N + NC(=O)CNC(=O)CC(=O)O: 2.5; 2.7